Conformers of C#Cc1cc(OC(C)=O)nc(C(C)=O)c1 (calculated, isolated molecules, atoms numbered as in the SMILES, hydrogens last, machine-learned potential, ±0.1 kcal/mol)

conformer: shape | energy above the lowest (kcal/mol)
- 1: C4-C5-O6-C7 -107°; C5-O6-C7-C8 -172°; N10-C11-C12-C13 -2° | 0.00
- 2: C4-C5-O6-C7 -142°; C5-O6-C7-C8 27°; N10-C11-C12-C13 -1° | 3.22
- 3: C4-C5-O6-C7 -135°; C5-O6-C7-C8 22°; N10-C11-C12-C13 1° | 3.23
- 4: C4-C5-O6-C7 92°; C5-O6-C7-C8 173°; N10-C11-C12-C13 174° | 5.32
- 5: C4-C5-O6-C7 -153°; C5-O6-C7-C8 29°; N10-C11-C12-C13 169° | 7.00